**Enthalpies of homolysis (calculated, gas phase, 298.15 K, some bonds left out, machine-learned potential, ±3 kJ/mol)**

**CC(=O)Nc1cc2cccc([N+](=O)[O-])c2[nH]1**

bond,radicals formed,enthalpy of homolysis (kJ/mol)
C-H,CC(=O)Nc1[c]c2cccc([N+](=O)[O-])c2[nH]1 + [H],506
C-N,CC([NH])=O + O=[N+]([O-])c1cccc2c[c][nH]c12,496
C-H,CC(=O)Nc1cc2cc[c]c([N+](=O)[O-])c2[nH]1 + [H],484
C-H,CC(=O)Nc1cc2c[c]cc([N+](=O)[O-])c2[nH]1 + [H],476
C-H,CC(=O)Nc1cc2[c]ccc([N+](=O)[O-])c2[nH]1 + [H],475
C-H,[CH2]C(=O)Nc1cc2cccc([N+](=O)[O-])c2[nH]1 + [H],409
N-H,CC(=O)NC1=Cc2cccc([N+](=O)[O-])c2[N]1 + [H],399
C-C,[CH3] + O=[C]Nc1cc2cccc([N+](=O)[O-])c2[nH]1,380
N-H,CC(=O)[N]c1cc2cccc([N+](=O)[O-])c2[nH]1 + [H],365
C-N,CC(=O)Nc1cc2ccc[c]c2[nH]1 + O=[N+][O-],321
C-N,C[C]=O + [NH]c1cc2cccc([N+](=O)[O-])c2[nH]1,319

**CC(=O)Nc1cccc2cc(C#N)[nH]c12**

bond,radicals formed,enthalpy of homolysis (kJ/mol)
C-C,CC(=O)Nc1cccc2c[c][nH]c12 + [C]#N,583
C-H,CC(=O)Nc1cccc2[c]c(C#N)[nH]c12 + [H],506
C-H,CC(=O)Nc1cc[c]c2cc(C#N)[nH]c12 + [H],478
C-N,CC([NH])=O + N#Cc1cc2ccc[c]c2[nH]1,475
C-H,CC(=O)Nc1c[c]cc2cc(C#N)[nH]c12 + [H],475
C-H,CC(=O)Nc1[c]ccc2cc(C#N)[nH]c12 + [H],475
C-H,[CH2]C(=O)Nc1cccc2cc(C#N)[nH]c12 + [H],410
N-H,CC(=O)[N]c1cccc2cc(C#N)[nH]c12 + [H],389
N-H,CC(=O)Nc1cccc2c1[N]C(C#N)=C2 + [H],379
C-C,[CH3] + N#Cc1cc2cccc(N[C]=O)c2[nH]1,378
C-N,C[C]=O + N#Cc1cc2cccc([NH])c2[nH]1,338

**CC(=O)Nc1cccc2cc(C(=O)O)[nH]c12**

bond,radicals formed,enthalpy of homolysis (kJ/mol)
C-H,CC(=O)Nc1cccc2[c]c(C(=O)O)[nH]c12 + [H],505
C-H,CC(=O)Nc1cc[c]c2cc(C(=O)O)[nH]c12 + [H],477
C-C,CC(=O)Nc1cccc2c[c][nH]c12 + O=[C]O,477
C-H,CC(=O)Nc1c[c]cc2cc(C(=O)O)[nH]c12 + [H],475
C-H,CC(=O)Nc1[c]ccc2cc(C(=O)O)[nH]c12 + [H],474
C-N,CC([NH])=O + O=C(O)c1cc2ccc[c]c2[nH]1,469
O-H,CC(=O)Nc1cccc2cc(C([O])=O)[nH]c12 + [H],463
C-O,CC(=O)Nc1cccc2cc([C]=O)[nH]c12 + [OH],459
C-H,[CH2]C(=O)Nc1cccc2cc(C(=O)O)[nH]c12 + [H],411
N-H,CC(=O)[N]c1cccc2cc(C(=O)O)[nH]c12 + [H],388
N-H,CC(=O)Nc1cccc2c1[N]C(C(=O)O)=C2 + [H],387
C-C,[CH3] + O=[C]Nc1cccc2cc(C(=O)O)[nH]c12,375
C-N,C[C]=O + [NH]c1cccc2cc(C(=O)O)[nH]c12,332

**CC(=O)Nc1cccc2cc(C(C)=O)[nH]c12**

bond,radicals formed,enthalpy of homolysis (kJ/mol)
C-H,CC(=O)Nc1cccc2[c]c(C(C)=O)[nH]c12 + [H],501
C-H,CC(=O)Nc1cc[c]c2cc(C(C)=O)[nH]c12 + [H],476
C-H,CC(=O)Nc1c[c]cc2cc(C(C)=O)[nH]c12 + [H],475
C-H,CC(=O)Nc1[c]ccc2cc(C(C)=O)[nH]c12 + [H],474
C-N,CC([NH])=O + CC(=O)c1cc2ccc[c]c2[nH]1,467
C-C,CC(=O)Nc1cccc2c[c][nH]c12 + C[C]=O,447
C-H,[CH2]C(=O)Nc1cccc2cc(C(C)=O)[nH]c12 + [H],410
C-H,[CH2]C(=O)c1cc2cccc(NC(C)=O)c2[nH]1 + [H],402
N-H,CC(=O)[N]c1cccc2cc(C(C)=O)[nH]c12 + [H],386
N-H,CC(=O)Nc1cccc2c1[N]C(C(C)=O)=C2 + [H],381
C-C,[CH3] + CC(=O)c1cc2cccc(N[C]=O)c2[nH]1,374
C-C,CC(=O)Nc1cccc2cc([C]=O)[nH]c12 + [CH3],364
C-N,C[C]=O + CC(=O)c1cc2cccc([NH])c2[nH]1,331

**CC(=O)Nc1cccc2cc(C(C)C)[nH]c12**

bond,radicals formed,enthalpy of homolysis (kJ/mol)
C-H,CC(=O)Nc1cccc2[c]c(C(C)C)[nH]c12 + [H],500
C-H,CC(=O)Nc1cc[c]c2cc(C(C)C)[nH]c12 + [H],475
C-N,CC([NH])=O + CC(C)c1cc2ccc[c]c2[nH]1,475
C-H,CC(=O)Nc1[c]ccc2cc(C(C)C)[nH]c12 + [H],474
C-H,CC(=O)Nc1c[c]cc2cc(C(C)C)[nH]c12 + [H],474
C-C,CC(=O)Nc1cccc2c[c][nH]c12 + C[CH]C,456
C-H,[CH2]C(=O)Nc1cccc2cc(C(C)C)[nH]c12 + [H],410
N-H,CC(=O)[N]c1cccc2cc(C(C)C)[nH]c12 + [H],382
N-H,CC(=O)Nc1cccc2c1[N]C(C(C)C)=C2 + [H],376
C-C,[CH3] + CC(C)c1cc2cccc(N[C]=O)c2[nH]1,374
C-H,C[C](C)c1cc2cccc(NC(C)=O)c2[nH]1 + [H],350
C-N,C[C]=O + CC(C)c1cc2cccc([NH])c2[nH]1,336
C-C,C[CH]c1cc2cccc(NC(C)=O)c2[nH]1 + [CH3],312

**CC(=O)Nc1cccc2cc(C3CC3)[nH]c12**

bond,radicals formed,enthalpy of homolysis (kJ/mol)
C-C,CC(=O)Nc1cccc2c[c][nH]c12 + [CH]1CC1,503
C-H,CC(=O)Nc1cccc2[c]c(C3CC3)[nH]c12 + [H],502
C-H,CC(=O)Nc1cc[c]c2cc(C3CC3)[nH]c12 + [H],475
C-N,CC([NH])=O + [c]1cccc2cc(C3CC3)[nH]c12,474
C-H,CC(=O)Nc1[c]ccc2cc(C3CC3)[nH]c12 + [H],474
C-H,CC(=O)Nc1c[c]cc2cc(C3CC3)[nH]c12 + [H],474
C-H,CC(=O)Nc1cccc2cc(C3[CH]C3)[nH]c12 + [H],453
C-H,[CH2]C(=O)Nc1cccc2cc(C3CC3)[nH]c12 + [H],412
C-H,CC(=O)Nc1cccc2cc([C]3CC3)[nH]c12 + [H],403
N-H,CC(=O)[N]c1cccc2cc(C3CC3)[nH]c12 + [H],382
C-C,[CH3] + O=[C]Nc1cccc2cc(C3CC3)[nH]c12,375
N-H,CC(=O)Nc1cccc2c1[N]C(C1CC1)=C2 + [H],369
C-N,C[C]=O + [NH]c1cccc2cc(C3CC3)[nH]c12,336

**CC(=O)Nc1cccc2cc(N(C)C)[nH]c12**

bond,radicals formed,enthalpy of homolysis (kJ/mol)
C-H,CC(=O)Nc1cccc2[c]c(N(C)C)[nH]c12 + [H],502
C-N,CC([NH])=O + CN(C)c1cc2ccc[c]c2[nH]1,477
C-H,CC(=O)Nc1cc[c]c2cc(N(C)C)[nH]c12 + [H],475
C-H,CC(=O)Nc1[c]ccc2cc(N(C)C)[nH]c12 + [H],475
C-H,CC(=O)Nc1c[c]cc2cc(N(C)C)[nH]c12 + [H],473
C-N,CC(=O)Nc1cccc2c[c][nH]c12 + C[N]C,431
C-H,[CH2]C(=O)Nc1cccc2cc(N(C)C)[nH]c12 + [H],409
N-H,CC(=O)[N]c1cccc2cc(N(C)C)[nH]c12 + [H],382
C-H,[CH2]N(C)c1cc2cccc(NC(C)=O)c2[nH]1 + [H],381
C-C,[CH3] + CN(C)c1cc2cccc(N[C]=O)c2[nH]1,374
N-H,CC(=O)Nc1cccc2c1[N]C(N(C)C)=C2 + [H],341
C-N,C[C]=O + CN(C)c1cc2cccc([NH])c2[nH]1,339
C-N,C[N]c1cc2cccc(NC(C)=O)c2[nH]1 + [CH3],270

**CC(=O)Nc1cccc2cc(OC(C)=O)[nH]c12**

bond,radicals formed,enthalpy of homolysis (kJ/mol)
C-H,CC(=O)Nc1cccc2[c]c(OC(C)=O)[nH]c12 + [H],505
C-H,CC(=O)Nc1cc[c]c2cc(OC(C)=O)[nH]c12 + [H],477
C-H,CC(=O)Nc1[c]ccc2cc(OC(C)=O)[nH]c12 + [H],475
C-H,CC(=O)Nc1c[c]cc2cc(OC(C)=O)[nH]c12 + [H],474
C-N,CC([NH])=O + CC(=O)Oc1cc2ccc[c]c2[nH]1,471
C-O,CC(=O)Nc1cccc2c[c][nH]c12 + CC([O])=O,440
C-H,[CH2]C(=O)Oc1cc2cccc(NC(C)=O)c2[nH]1 + [H],410
C-H,[CH2]C(=O)Nc1cccc2cc(OC(C)=O)[nH]c12 + [H],410
C-C,CC(=O)Nc1cccc2cc(O[C]=O)[nH]c12 + [CH3],394
N-H,CC(=O)[N]c1cccc2cc(OC(C)=O)[nH]c12 + [H],384
C-C,[CH3] + CC(=O)Oc1cc2cccc(N[C]=O)c2[nH]1,375
N-H,CC(=O)Nc1cccc2c1[N]C(OC(C)=O)=C2 + [H],364
C-N,C[C]=O + CC(=O)Oc1cc2cccc([NH])c2[nH]1,336
C-O,CC(=O)Nc1cccc2cc([O])[nH]c12 + C[C]=O,251